# Calculated isomers (gas phase, 298.15 K)

## C8H15BrO (±0.8 kJ/mol)

isomer: enthalpy above the lowest of these (kJ/mol)
CC(C)CC[C@@H](Br)[C@@H]1CO1: 0
CC(C)CC[C@@H](Br)[C@H]1CO1: 4

## C8H7NOS (±2 kJ/mol)

Oc1cccc2cc(S)[nH]c12: 0
CC(=O)Cc1ccc(C#N)s1: 59
Nc1ccc(-c2ccco2)s1: 92
C#Cc1ccc(NC(C)=O)s1: 154
N#CCc1ccc([C@@H]2CO2)s1: 184

## C11H8F3N3O (±3 kJ/mol)

O=C(CC(F)(F)F)Nc1cccc2ncncc12: 0
Nc1ccc(-c2nccc(OC(F)(F)F)n2)cc1: 13
CCc1nc2cc(OC(F)(F)F)c(C#N)cc2[nH]1: 28
FC(F)(F)Oc1cc(/N=C/c2ccccc2)n[nH]1: 158

## C7H12N2O (±0.8 kJ/mol)

C=CC[C@@H]1C(=O)N[C@H]1CN: 0
C=CC[C@@H]1C(=O)N[C@@H]1CN: 4